Proton affinities (computed, gas phase, 298.15 K, from a machine-learned potential, ±0.4 kcal/mol)

NC(=O)CON=O

ion formed: atom, proton affinity (kcal/mol)
NC(=[OH+])CON=O: O, 205.1

COP(=O)(OC)OCS

COP(=[OH+])(OC)OCS: O, 211.0
COP(=O)(OC)OC[SH2+]: S, 189.4
COP(=O)(OCS)[OH+]C: O, 182.5
COP(=O)(OC)[OH+]CS: O, 182.1

Sc1ncn[nH]1

Sc1[nH]nc[nH+]1: N, 212.5
Sc1nc[nH+][nH]1: N, 204.4
[SH2+]c1ncn[nH]1: S, 169.9

C=CC(S)N=C=O

C=CC(S)[NH+]=C=O: N, 187.1
C=CC([SH2+])N=C=O: S, 183.5
C=CC(S)N=C=[OH+]: O, 171.1